Geometry and vibrations, computed (gas phase, Å, at the energy minimum)

C[S@](=O)/C=N\CC1CCC1, C7H13NOS:

23
C[S@](=O)/C=N\CC1CCC1 C7H13NOS
C -3.4365 -0.5716 -0.6681
S -2.4306 -0.2892 0.8010
O -3.3485 0.1266 1.8867
C -1.7361 1.2887 0.1919
N -0.7056 1.4910 -0.5020
C 0.1054 0.3691 -0.9513
C 1.4735 0.4553 -0.3127
C 2.4798 -0.6801 -0.6002
C 2.9286 -0.5910 0.8755
C 1.5963 0.1247 1.1921
H -4.0732 0.2959 -0.8285
H -2.7830 -0.7434 -1.5219
H -4.0411 -1.4527 -0.4675
H -2.3370 2.1126 0.5807
H -0.3406 -0.6047 -0.7162
H 0.1960 0.4487 -2.0363
H 1.9148 1.4293 -0.5260
H 1.9607 -1.6189 -0.7982
H 3.2233 -0.5141 -1.3763
H 3.1398 -1.5213 1.3965
H 3.7764 0.0818 0.9901
H 1.6107 0.9517 1.8973
H 0.8270 -0.5885 1.4936

Vibrational wavenumbers, cm⁻¹: 25, 48, 60, 118, 146, 184, 216, 260, 283, 328, 376, 404, 484, 505, 643, 681, 766, 780, 794, 869, 906, 922, 941, 950, 974, 976, 984, 992, 1083, 1110, 1131, 1176, 1206, 1234, 1261, 1261, 1274, 1277, 1299, 1303, 1330, 1343, 1402, 1451, 1473, 1483, 1490, 1497, 1519, 1691, 2992, 3042, 3050, 3054, 3067, 3072, 3078, 3087, 3117, 3123, 3137, 3150, 3156
Zero-point energy: 5.272 eV
Entropy at 298.15 K (vibrations below 60 cm^-1 counted as 60): 443.6 J/(mol K)
Rotational constants (GHz): 2.329, 0.557, 0.525

C[S@](=O)/C=N/C[S@](C)=O, C4H9NO2S2:

18
C[S@](=O)/C=N/C[S@](C)=O C4H9NO2S2
C -1.6374 0.8963 2.2303
S -0.0622 0.0601 2.4371
O 0.7284 0.8106 3.4384
C 0.6165 0.5213 0.8336
N -0.0910 0.5242 -0.2177
C 0.6231 0.7470 -1.4431
S 1.4246 -0.8183 -1.9731
C -0.0658 -1.8130 -2.0867
O 2.1686 -1.2993 -0.7857
H -2.1110 0.5248 1.3252
H -1.4498 1.9656 2.1670
H -2.2311 0.6604 3.1090
H 1.6835 0.7478 0.8927
H -0.0425 1.0694 -2.2414
H 1.4598 1.4426 -1.3423
H -0.5680 -1.8155 -1.1236
H 0.2616 -2.8150 -2.3515
H -0.7072 -1.4091 -2.8683

Vibrational wavenumbers, cm⁻¹: 28, 68, 72, 142, 171, 202, 203, 247, 298, 302, 337, 363, 367, 435, 522, 635, 685, 696, 806, 907, 918, 951, 959, 981, 996, 1064, 1112, 1116, 1209, 1262, 1317, 1333, 1336, 1452, 1454, 1467, 1469, 1482, 1656, 3037, 3051, 3053, 3076, 3124, 3155, 3164, 3171, 3172
Zero-point energy: 3.659 eV
Entropy at 298.15 K (vibrations below 60 cm^-1 counted as 60): 441.8 J/(mol K)
Rotational constants (GHz): 2.563, 0.581, 0.545